# Conformers, computed (gas phase, atoms numbered as in the SMILES, hydrogens last, ±0.4 kJ/mol)

## C=CCC(O)(O)CC=O

conformer: shape | ΔE (kJ/mol)
1: C1-C2-C3-C4 107°; C2-C3-C4-O5 -61°; C3-C4-O5-H15 53°; C3-C4-O6-H16 176°; C3-C4-C7-C8 -175°; hydrogen bond O6-H···O9 1.97 Å | 0.00
2: C1-C2-C3-C4 -121°; C2-C3-C4-O5 -60°; C3-C4-O5-H15 171°; C3-C4-O6-H16 71°; C3-C4-C7-C8 -173°; hydrogen bond O5-H···O9 1.92 Å | 1.51
3: C1-C2-C3-C4 123°; C2-C3-C4-O5 59°; C3-C4-O5-H15 74°; C3-C4-O6-H16 171°; C3-C4-C7-C8 -173°; hydrogen bond O6-H···O9 1.93 Å | 3.10
4: C1-C2-C3-C4 106°; C2-C3-C4-O5 63°; C3-C4-O5-H15 -172°; C3-C4-O6-H16 45°; C3-C4-C7-C8 64° | 7.04
5: C1-C2-C3-C4 -108°; C2-C3-C4-O5 59°; C3-C4-O5-H15 -49°; C3-C4-O6-H16 -66°; C3-C4-C7-C8 69°; hydrogen bond O6-H···O9 2.05 Å | 7.77

## C=CCC(O)(O)CCC

1: C1-C2-C3-C4 -106°; C2-C3-C4-O5 -61°; C3-C4-O5-H15 173°; C3-C4-O6-H16 -46°; C3-C4-C7-C8 178° | 0.00
2: C1-C2-C3-C4 -107°; C2-C3-C4-O5 60°; C3-C4-O5-H15 -47°; C3-C4-O6-H16 176°; C3-C4-C7-C8 -63° | 0.45
3: C1-C2-C3-C4 -107°; C2-C3-C4-O5 -63°; C3-C4-O5-H15 170°; C3-C4-O6-H16 -44°; C3-C4-C7-C8 60° | 0.76
4: C1-C2-C3-C4 -123°; C2-C3-C4-O5 -65°; C3-C4-O5-H15 177°; C3-C4-O6-H16 57°; C3-C4-C7-C8 59° | 3.50
5: C1-C2-C3-C4 107°; C2-C3-C4-O5 -60°; C3-C4-O5-H15 47°; C3-C4-O6-H16 -174°; C3-C4-C7-C8 52° | 6.37

## C=CCC(O)(O)CCO

1: C1-C2-C3-C4 124°; C2-C3-C4-O5 175°; C3-C4-O5-H15 161°; C3-C4-O6-H16 72°; C3-C4-C7-C8 175°; hydrogen bond O5-H···O9 1.90 Å | 0.00
2: C1-C2-C3-C4 107°; C2-C3-C4-O5 61°; C3-C4-O5-H15 -177°; C3-C4-O6-H16 45°; C3-C4-C7-C8 68°; hydrogen bond O9-H···O6 1.98 Å | 0.23
3: C1-C2-C3-C4 -107°; C2-C3-C4-O5 56°; C3-C4-O5-H15 -42°; C3-C4-O6-H16 167°; C3-C4-C7-C8 60°; hydrogen bond O9-H···O6 2.02 Å | 1.85
4: C1-C2-C3-C4 -123°; C2-C3-C4-O5 177°; C3-C4-O5-H15 57°; C3-C4-O6-H16 175°; C3-C4-C7-C8 62°; hydrogen bond O9-H···O5 1.99 Å | 4.93
5: C1-C2-C3-C4 110°; C2-C3-C4-O5 57°; C3-C4-O5-H15 -75°; C3-C4-O6-H16 -160°; C3-C4-C7-C8 -175°; hydrogen bond O6-H···O9 1.90 Å | 5.40

## C=CCC(O)(O)CCc1ccccc1

1: C1-C2-C3-C4 -107°; C2-C3-C4-O5 -62°; C3-C4-O5-H20 171°; C3-C4-O6-H21 -46°; C3-C4-C7-C8 178° | 0.00
2: C1-C2-C3-C4 107°; C2-C3-C4-O5 -60°; C3-C4-O5-H20 46°; C3-C4-O6-H21 -175°; C3-C4-C7-C8 63° | 0.43
3: C1-C2-C3-C4 -125°; C2-C3-C4-O5 -175°; C3-C4-O5-H20 -173°; C3-C4-O6-H21 -65°; C3-C4-C7-C8 -170° | 1.99
4: C1-C2-C3-C4 -125°; C2-C3-C4-O5 -178°; C3-C4-O5-H20 57°; C3-C4-O6-H21 179°; C3-C4-C7-C8 72° | 4.79
5: C1-C2-C3-C4 -121°; C2-C3-C4-O5 169°; C3-C4-O5-H20 175°; C3-C4-O6-H21 51°; C3-C4-C7-C8 169° | 6.15

## C=CCC(O)(O)CCl

1: C1-C2-C3-C4 -107°; C2-C3-C4-O5 -62°; C3-C4-O5-H14 -176°; C3-C4-O6-H15 -51°; C3-C4-C7-Cl8 172° | 0.00
2: C1-C2-C3-C4 -122°; C2-C3-C4-O5 -179°; C3-C4-O5-H14 -171°; C3-C4-O6-H15 171°; C3-C4-C7-Cl8 179° | 3.17
3: C1-C2-C3-C4 -106°; C2-C3-C4-O5 -65°; C3-C4-O5-H14 161°; C3-C4-O6-H15 -38°; C3-C4-C7-Cl8 -59° | 3.94
4: C1-C2-C3-C4 -105°; C2-C3-C4-O5 -51°; C3-C4-O5-H14 70°; C3-C4-O6-H15 172°; C3-C4-C7-Cl8 -170° | 8.26
5: C1-C2-C3-C4 -117°; C2-C3-C4-O5 -59°; C3-C4-O5-H14 -170°; C3-C4-O6-H15 48°; C3-C4-C7-Cl8 59° | 8.80

## C=CCC(O)(O)CP(C)C

1: C1-C2-C3-C4 -106°; C2-C3-C4-O5 60°; C3-C4-O5-H16 -52°; C3-C4-O6-H17 -175°; C3-C4-C7-P8 178° | 0.00
2: C1-C2-C3-C4 -120°; C2-C3-C4-O5 -61°; C3-C4-O5-H16 171°; C3-C4-O6-H17 65°; C3-C4-C7-P8 -177° | 3.48
3: C1-C2-C3-C4 105°; C2-C3-C4-O5 62°; C3-C4-O5-H16 -174°; C3-C4-O6-H17 45°; C3-C4-C7-P8 64° | 6.17
4: C1-C2-C3-C4 -114°; C2-C3-C4-O5 179°; C3-C4-O5-H16 172°; C3-C4-O6-H17 60°; C3-C4-C7-P8 -176° | 9.21
5: C1-C2-C3-C4 106°; C2-C3-C4-O5 62°; C3-C4-O5-H16 -171°; C3-C4-O6-H17 49°; C3-C4-C7-P8 -162° | 11.21